Conformers (computed, gas phase, atoms numbered as in the SMILES, hydrogens last, ±0.1 kcal/mol)

CO[C@@](O)(C=O)C[C@H]1CO1

conformer: shape | energy above the lowest (kcal/mol)
1: C1-O2-C3-O4 -53°; O2-C3-O4-H14 114°; O2-C3-C5-O6 -121°; O2-C3-C7-C8 -55°; C3-C7-C8-C9 -144°; hydrogen bond O4-H···O6 2.01 Å | 0.00
2: C1-O2-C3-O4 57°; O2-C3-O4-H14 100°; O2-C3-C5-O6 -119°; O2-C3-C7-C8 -49°; C3-C7-C8-C9 -143°; hydrogen bond O4-H···O6 2.03 Å | 1.05
3: C1-O2-C3-O4 -51°; O2-C3-O4-H14 109°; O2-C3-C5-O6 -118°; O2-C3-C7-C8 -179°; C3-C7-C8-C9 91°; hydrogen bond O4-H···O6 2.05 Å | 1.53
4: C1-O2-C3-O4 -56°; O2-C3-O4-H14 -78°; O2-C3-C5-O6 32°; O2-C3-C7-C8 68°; C3-C7-C8-C9 -37°; hydrogen bond O4-H···O10 1.86 Å | 1.80
5: C1-O2-C3-O4 61°; O2-C3-O4-H14 92°; O2-C3-C5-O6 -116°; O2-C3-C7-C8 -172°; C3-C7-C8-C9 92°; hydrogen bond O4-H···O6 2.10 Å | 2.16

CO[C@@](O)(C=O)CCF

1: C1-O2-C3-O4 -53°; O2-C3-O4-H13 115°; O2-C3-C5-O6 -123°; O2-C3-C7-C8 -50°; C3-C7-C8-F9 -68°; hydrogen bond O4-H···O6 2.00 Å | 0.00
2: C1-O2-C3-O4 60°; O2-C3-O4-H13 93°; O2-C3-C5-O6 -111°; O2-C3-C7-C8 -171°; C3-C7-C8-F9 65°; hydrogen bond O4-H···O6 2.05 Å | 0.46
3: C1-O2-C3-O4 55°; O2-C3-O4-H13 100°; O2-C3-C5-O6 -121°; O2-C3-C7-C8 -47°; C3-C7-C8-F9 -68°; hydrogen bond O4-H···O6 2.02 Å | 1.05
4: C1-O2-C3-O4 -60°; O2-C3-O4-H13 -75°; O2-C3-C5-O6 77°; O2-C3-C7-C8 53°; C3-C7-C8-F9 60° | 1.38
5: C1-O2-C3-O4 -50°; O2-C3-O4-H13 107°; O2-C3-C5-O6 -118°; O2-C3-C7-C8 177°; C3-C7-C8-F9 174°; hydrogen bond O4-H···O6 2.06 Å | 1.59